## Computed enthalpies of isomers of C9H14O4 (isolated molecules, 298.15 K, from a machine-learned potential, ±0.01 eV)

isomer: enthalpy above the lowest of these (eV)
C=C[C@@H](COC)O/C=C\OC(C)=O: 0.000
C=C[C@@H](COC)O/C=C/OC(C)=O: 0.080